**Conformers of CC[C@H]1C(=O)OC[C@@H]1C(N)=O (computed, gas phase, atoms numbered as in the SMILES, hydrogens last, ±0.4 kJ/mol)**

conformer,shape,energy above the lowest (kJ/mol)
1,C1-C2-C3-C4 175°; C7-C8-C9-N10 111°; C8-C9-N10-H21 4°,0.0
2,C1-C2-C3-C4 -64°; C7-C8-C9-N10 127°; C8-C9-N10-H21 3°,1.2
3,C1-C2-C3-C4 73°; C7-C8-C9-N10 126°; C8-C9-N10-H21 178°,2.3
4,C1-C2-C3-C4 171°; C7-C8-C9-N10 -37°; C8-C9-N10-H21 -175°,7.3
5,C1-C2-C3-C4 -61°; C7-C8-C9-N10 -42°; C8-C9-N10-H21 -177°,8.8